Isomers, calculated (isolated molecules, 298.15 K, ±1 kJ/mol):

**C8H12F3PS**

isomer: enthalpy above the lowest of these (kJ/mol)
C=C[C@H](S/C=C/C(F)(F)F)P(C)C: 0.0
C=C[C@H](S/C=C\C(F)(F)F)P(C)C: 9.6

**C6H13N**

CC[C@H]1C[N@@]1CC: 15.6
CC[C@H]1C[N@]1CC: 0.0

**C8H10O2**

C#C[C@H]1C[C@H](CC)OC1=O: 0.2
C#C[C@H]1C[C@@H](CC)OC1=O: 0.0

**C13H16N6OS2**

CC(=O)c1cnc(N(C)C)c(S)c1SC/C=N\c1nnc[nH]1: 0.0
CC(=O)c1cnc(N(C)C)c(S)c1SC/C=N/c1nnc[nH]1: 3.9

**C11H16O2**

C=CC[C@H](/C=C/CC(C)=O)OC=C: 0.0
C=CC[C@H](/C=C\CC(C)=O)OC=C: 4.8

**C7H12S**

C1C[C@H]2CCS[C@H]2C1: 0.0
C1C[C@H]2CCS[C@@H]2C1: 31.4

**C20H18N2O2**

C#Cc1ccncc1/C=N\[C@H](COC=C)c1ccc(C(C)=O)cc1: 16.2
C#Cc1ccncc1/C=N/[C@H](COC=C)c1ccc(C(C)=O)cc1: 0.0

**C15H19Cl**

C=C[C@H](CC)C[C@@H](C=C)c1ccc(Cl)cc1: 0.0
C=C[C@H](CC)C[C@H](C=C)c1ccc(Cl)cc1: 2.3